Geometry and vibrations (computed, gas phase, Å, at the energy minimum)

CC(=O)N[C@H](C=O)CBr, C5H8BrNO2:

17
CC(=O)N[C@H](C=O)CBr
N 0.503 0.066 -0.102
H -0.970 1.513 0.119
H -0.666 1.664 2.655
C 0.062 1.233 1.949
H 2.328 -1.026 -1.482
H 1.807 -0.094 -2.899
H -2.469 0.259 1.551
C 0.305 -0.236 -1.411
C -0.533 0.674 0.677
H -2.098 -0.673 0.077
Br -1.122 -1.751 2.095
C 1.491 -0.808 -2.141
H 1.409 -0.016 0.328
O 1.242 1.217 2.191
C -1.694 -0.258 0.992
H 1.179 -1.717 -2.647
O -0.773 -0.049 -1.952

Harmonic vibrations (cm^-1): 28, 44, 80, 86, 144, 169, 188, 252, 343, 424, 474, 522, 595, 639, 657, 702, 845, 875, 988, 992, 1021, 1050, 1063, 1152, 1225, 1248, 1280, 1322, 1368, 1410, 1414, 1476, 1480, 1494, 1548, 1737, 1787, 2966, 3000, 3061, 3105, 3144, 3155, 3188, 3625
Zero-point energy: 343.1 kJ/mol
Entropy at 298.15 K (vibrations below 60 cm^-1 counted as 60): 435.1 J/(mol K)
Rotational constants (GHz): 1.447, 0.729, 0.590

N#CCC1=CC1, C5H5N:

11
N#CCC1=CC1
C -0.475 0.869 -1.458
H -0.475 -1.877 0.215
C -0.318 1.423 -0.060
C -0.076 0.162 -0.195
H 0.280 1.092 -2.204
N 0.806 -0.967 2.944
C 0.317 -1.144 0.377
H 1.205 -1.523 -0.130
H -1.473 0.719 -1.859
H -0.382 2.297 0.558
C 0.592 -1.051 1.812

Harmonic vibrations (cm^-1): 80, 121, 266, 327, 354, 485, 725, 768, 924, 928, 976, 1020, 1029, 1073, 1110, 1162, 1241, 1355, 1463, 1531, 1840, 2304, 3056, 3069, 3094, 3144, 3300
Zero-point energy: 219.8 kJ/mol
Entropy at 298.15 K (vibrations below 60 cm^-1 counted as 60): 328.1 J/(mol K)
Rotational constants (GHz): 12.207, 2.074, 1.814

CP(C)CC(=O)O/N=C/OC(F)(F)F, C6H9F3NO3P:

23
CP(C)CC(=O)O/N=C/OC(F)(F)F
H -2.044 1.738 0.781
H 0.892 2.392 0.510
F 2.399 -2.970 0.784
C 0.560 -1.458 2.305
N 0.134 -1.339 1.119
H -2.846 1.265 -0.730
H 1.534 2.798 -1.081
H 1.094 1.121 -0.716
C -1.269 -0.018 -0.157
C 0.822 2.165 -0.553
C -0.787 1.749 -2.806
H 0.363 -0.777 3.121
P -0.860 2.571 -1.171
C 1.692 -3.464 1.784
C -1.888 1.338 -0.218
O -0.617 -0.149 1.054
H -0.083 2.302 -3.428
O -1.275 -0.854 -1.008
H -1.765 1.798 -3.283
F 0.638 -4.090 1.298
H -0.474 0.708 -2.741
O 1.344 -2.497 2.694
F 2.437 -4.330 2.443

Harmonic vibrations (cm^-1): 11, 29, 40, 70, 75, 116, 141, 170, 178, 211, 219, 241, 259, 309, 325, 356, 383, 434, 467, 550, 586, 619, 632, 678, 708, 728, 771, 780, 796, 845, 870, 920, 928, 951, 962, 976, 1012, 1102, 1199, 1211, 1260, 1270, 1275, 1302, 1324, 1338, 1359, 1456, 1463, 1469, 1480, 1482, 1697, 1837, 3028, 3035, 3080, 3116, 3125, 3129, 3131, 3144, 3208
Zero-point energy: 417.9 kJ/mol
Entropy at 298.15 K (vibrations below 60 cm^-1 counted as 60): 526.6 J/(mol K)
Rotational constants (GHz): 1.492, 0.234, 0.233